## Calculated geometry and vibrations (isolated molecules, Å, at the energy minimum)

### C#Cc1cc2ccc(C#N)cc2o1, C11H5NO

18
C#Cc1cc2ccc(C#N)cc2o1 C11H5NO
C 0.4127 0.7132 -1.6712
C -1.1592 -0.4106 -3.2973
H -2.0751 -0.8402 -5.3270
C 1.2181 0.7168 2.0371
C 0.1118 -0.6429 3.7485
N 0.0043 -0.9584 4.8578
C 1.3809 1.1278 0.7277
O -1.0945 -0.8229 -0.9608
C 0.2487 -0.2476 2.3771
H -1.3243 -1.5619 1.6788
C 0.5592 0.5631 -0.2533
C -1.6454 -0.6396 -4.3769
H 2.1247 1.8684 0.4735
C -0.5813 -0.8244 1.4181
H 1.8337 1.1320 2.8208
C -0.3930 -0.3921 0.1195
H 0.9634 1.3539 -2.3362
C -0.5847 -0.1347 -2.0363

Harmonic vibrations (cm^-1): 70, 104, 126, 156, 252, 260, 356, 384, 396, 454, 483, 512, 537, 582, 623, 639, 660, 668, 692, 747, 759, 816, 845, 847, 893, 948, 972, 982, 1136, 1151, 1159, 1221, 1284, 1295, 1328, 1377, 1460, 1519, 1591, 1625, 1666, 2179, 2280, 3202, 3217, 3227, 3271, 3461
Zero-point energy: 325.4 kJ/mol
Entropy at 298.15 K (vibrations below 60 cm^-1 counted as 60): 413.0 J/(mol K)
Rotational constants (GHz): 2.856, 0.425, 0.370

### C=C(S)CO/C=C\SC, C6H10OS2

19
C=C(S)CO/C=C\SC C6H10OS2
H -1.9857 -0.1517 -3.8038
H -0.3364 -1.3004 -2.2417
C -0.0782 -0.4247 -1.6642
O 1.2870 0.5840 -0.0440
H -1.3519 0.1461 2.7669
C 1.7821 0.3161 1.2512
H 2.3853 1.1757 1.5385
C 0.8606 -0.5181 -0.7218
C -2.2994 0.4213 -2.9343
C 0.6889 0.1013 2.2621
S 1.2323 -0.3208 3.8881
H 1.3570 -1.4529 -0.4879
H 2.1955 -1.1742 3.5170
H -2.9085 -0.1950 -2.2781
S -0.8715 1.0822 -2.0559
C -0.6016 0.3165 2.0090
H -0.9115 0.6804 1.0390
H -2.8840 1.2753 -3.2668
H 2.4400 -0.5610 1.2266

Harmonic vibrations (cm^-1): 24, 47, 57, 92, 135, 173, 183, 228, 270, 319, 355, 412, 426, 498, 665, 709, 713, 743, 762, 796, 880, 928, 934, 960, 976, 984, 1011, 1067, 1142, 1200, 1235, 1323, 1354, 1372, 1408, 1434, 1478, 1489, 1493, 1673, 1682, 2688, 2997, 3048, 3104, 3137, 3150, 3150, 3158, 3204, 3249
Zero-point energy: 385.9 kJ/mol
Entropy at 298.15 K (vibrations below 60 cm^-1 counted as 60): 450.2 J/(mol K)
Rotational constants (GHz): 3.196, 0.449, 0.421

### N[C@H]1C[C@@H](C(=O)O)OC1=O, C5H7NO4

17
N[C@H]1C[C@@H](C(=O)O)OC1=O C5H7NO4
H 1.5632 0.8030 -1.3314
C 1.0695 -0.5869 1.1414
O -2.1117 0.4813 0.4401
N -0.4949 -1.6531 -0.2893
O 1.5190 -1.3203 1.9695
O -1.7914 2.6723 0.3098
H -1.6028 -0.3508 0.2942
C -1.3392 1.5601 0.3371
C 0.1718 1.3367 0.2289
H -0.4011 -2.4818 0.2863
C 0.6072 0.4501 -0.9504
C 0.7775 -0.9202 -0.3171
H -0.1139 0.4600 -1.7653
H 1.6017 -1.4940 -0.7380
H -0.7465 -1.9570 -1.2217
O 0.6711 0.6769 1.4056
H 0.6206 2.3236 0.2003

Harmonic vibrations (cm^-1): 70, 94, 195, 208, 271, 295, 356, 403, 426, 494, 637, 671, 742, 775, 786, 818, 868, 913, 923, 971, 1017, 1053, 1068, 1100, 1175, 1186, 1229, 1316, 1323, 1356, 1366, 1377, 1390, 1469, 1494, 1652, 1828, 1856, 3077, 3088, 3133, 3146, 3308, 3493, 3578
Zero-point energy: 346.9 kJ/mol
Entropy at 298.15 K (vibrations below 60 cm^-1 counted as 60): 382.9 J/(mol K)
Rotational constants (GHz): 2.370, 1.074, 0.974

### CCC(=O)c1c(NC(C)(C)C)cccc1C(=O)NC(N)=O, C15H21N3O3

42
CCC(=O)c1c(NC(C)(C)C)cccc1C(=O)NC(N)=O C15H21N3O3
H -0.1962 2.6610 -1.0778
C 0.6280 0.1841 -1.1868
O 2.3421 3.2827 0.7025
C -0.5970 -0.4534 2.3372
C 1.3542 2.7124 0.2697
H -1.0378 -1.4818 -0.7548
C -0.4849 -0.5829 0.9352
H 3.1513 0.9827 -3.4250
H -1.1561 -3.9186 -1.0057
H 0.9938 2.5087 2.8314
H -1.4503 -4.5383 1.9509
H 2.5608 1.1546 -0.9938
H 1.6257 1.8541 -3.2530
C -3.0891 -2.3966 1.3977
C -0.0531 0.6225 3.0088
H 2.3196 5.6348 -2.0476
C 0.9705 4.1821 -1.7340
C -2.0764 -3.6117 -0.5090
H -1.1330 -1.1970 2.9004
C -1.7640 -2.7873 0.7375
C 0.6111 1.6362 2.3242
N -1.0330 -1.6185 0.2443
H -0.1743 0.6872 4.0812
N 0.6640 3.1290 -0.8419
H 0.0127 -3.9369 1.1591
C 2.0447 0.4586 -1.6506
H 2.5559 -0.5015 -1.5185
C 0.2727 0.4086 0.2419
H -2.6753 -3.0323 -1.2126
O -0.1607 -0.3411 -1.9609
H 1.6167 0.1642 -3.7430
C -0.9023 -3.6391 1.6698
H -2.9519 -1.7961 2.2934
O 0.2317 4.3883 -2.6729
N 2.0991 4.8572 -1.4559
C 0.7580 1.5230 0.9518
H -3.6968 -1.8236 0.6983
C 2.1147 0.8912 -3.1070
H -0.6245 -3.1194 2.5832
H -2.6376 -4.5035 -0.2360
H -3.6396 -3.2949 1.6777
H 2.6066 4.6513 -0.6092

Harmonic vibrations (cm^-1): 19, 32, 40, 51, 58, 74, 98, 107, 130, 132, 172, 191, 203, 223, 226, 232, 244, 261, 287, 302, 317, 330, 349, 352, 363, 395, 417, 443, 453, 476, 494, 541, 549, 568, 604, 620, 644, 658, 684, 720, 748, 769, 776, 779, 785, 806, 822, 853, 898, 932, 935, 942, 956, 965, 966, 995, 1034, 1055, 1057, 1063, 1091, 1096, 1116, 1141, 1169, 1199, 1226, 1252, 1262, 1275, 1280, 1296, 1329, 1362, 1384, 1386, 1406, 1407, 1418, 1432, 1435, 1483, 1484, 1485, 1492, 1494, 1503, 1509, 1511, 1512, 1517, 1527, 1565, 1603, 1628, 1637, 1704, 1737, 1804, 3022, 3036, 3043, 3047, 3051, 3113, 3117, 3118, 3119, 3126, 3129, 3138, 3140, 3146, 3191, 3218, 3253, 3535, 3553, 3614, 3728
Zero-point energy: 919.8 kJ/mol
Entropy at 298.15 K (vibrations below 60 cm^-1 counted as 60): 642.2 J/(mol K)
Rotational constants (GHz): 0.569, 0.185, 0.158

### CO[C@H]1CN[C@H](C(F)F)[C@H]([N+](=O)[O-])C1, C7H12F2N2O3

26
CO[C@H]1CN[C@H](C(F)F)[C@H]([N+](=O)[O-])C1 C7H12F2N2O3
C -1.0319 -0.7821 0.6832
O 0.4436 0.1413 -2.3220
C 1.3076 0.1039 0.4772
N -1.5392 0.3166 -0.1351
H -1.5435 0.0387 -1.1101
C 0.4285 -1.1355 0.3928
H -1.6761 -1.6461 0.5309
H 2.3254 -0.1349 0.1704
H -0.5439 -3.4967 1.2749
H 1.0516 -3.9853 1.8682
O 0.9446 -2.0380 1.3526
H -0.7278 1.7754 1.0686
F -1.3809 2.4277 -2.0570
O 1.8024 1.8291 -2.3322
H 0.5032 -1.5778 -0.6052
C -0.7135 1.4946 0.0102
H 0.8017 -3.7055 0.1316
F -0.6263 3.7808 -0.5163
C 0.5325 -3.3724 1.1377
H -1.1085 -0.4940 1.7354
N 1.0198 1.0772 -1.7795
H 1.3380 2.1977 -0.0866
H 1.3498 0.4068 1.5260
C 0.7754 1.2967 -0.3114
C -1.3561 2.6538 -0.7194
H -2.3765 2.8276 -0.3850

Harmonic vibrations (cm^-1): 48, 51, 65, 96, 132, 142, 169, 202, 222, 234, 286, 319, 340, 391, 405, 472, 492, 523, 578, 591, 710, 774, 802, 824, 866, 901, 920, 928, 1008, 1025, 1050, 1087, 1115, 1138, 1147, 1158, 1167, 1186, 1194, 1229, 1254, 1277, 1295, 1338, 1340, 1350, 1367, 1374, 1401, 1404, 1415, 1422, 1429, 1482, 1487, 1499, 1505, 1518, 1523, 1610, 3008, 3027, 3031, 3038, 3050, 3069, 3106, 3110, 3123, 3138, 3144, 3516
Zero-point energy: 548.1 kJ/mol
Entropy at 298.15 K (vibrations below 60 cm^-1 counted as 60): 484.8 J/(mol K)
Rotational constants (GHz): 1.233, 0.458, 0.403

### CO[C@H]1CN[C@H](C(F)F)[C@@H]([N+](=O)[O-])C1, C7H12F2N2O3

26
CO[C@H]1CN[C@H](C(F)F)[C@@H]([N+](=O)[O-])C1 C7H12F2N2O3
H -1.4311 0.2068 1.4220
C -0.2450 -1.1389 0.2442
H -1.1759 1.2757 -0.8149
C -0.4618 0.2102 0.9231
O -0.4014 2.6106 0.5469
F 1.1741 -3.5065 -0.5697
F 0.2958 -2.4911 -2.2912
C 1.2770 -2.4044 -1.3463
N 1.1715 -0.0299 -1.4544
H 1.7760 1.4318 -0.0976
H 0.5011 -0.1559 -2.2036
N -0.2548 -2.1800 1.3293
O 0.7032 -2.2021 2.0864
C -0.3577 1.3513 -0.0834
H 2.2368 -2.4143 -1.8575
H -2.0797 2.3325 1.7526
H -1.6153 3.9965 1.3654
H -1.0758 -1.4028 -0.4066
C -1.6951 2.9891 0.9693
H 1.8962 -1.0802 0.1890
H 1.0324 2.0449 -1.5707
H -2.3951 2.9869 0.1289
O -1.2353 -2.9006 1.4052
H 0.3121 0.3526 1.6796
C 0.9710 1.2635 -0.8161
C 1.0768 -1.1457 -0.5299

Harmonic vibrations (cm^-1): 44, 61, 74, 88, 114, 148, 161, 184, 232, 258, 277, 299, 325, 377, 441, 480, 490, 525, 539, 582, 712, 757, 763, 802, 874, 910, 926, 965, 1004, 1035, 1063, 1098, 1133, 1138, 1152, 1172, 1181, 1187, 1192, 1209, 1232, 1278, 1296, 1320, 1341, 1347, 1351, 1388, 1392, 1402, 1413, 1419, 1426, 1483, 1494, 1504, 1508, 1518, 1520, 1618, 2962, 3007, 3050, 3052, 3071, 3071, 3105, 3120, 3123, 3125, 3148, 3517
Zero-point energy: 547.7 kJ/mol
Entropy at 298.15 K (vibrations below 60 cm^-1 counted as 60): 487.0 J/(mol K)
Rotational constants (GHz): 1.046, 0.476, 0.374